Conformers, computed (isolated molecules, atoms numbered as in the SMILES, hydrogens last, ±0.4 kJ/mol)

C=C(C#CC)CO/C=C/N

| conformer | shape | ΔE (kJ/mol) |
| --- | --- | --- |
| 1 | C1-C2-C6-O7 -2°; C2-C6-O7-C8 -179°; C6-O7-C8-C9 -3°; C8-C9-N10-H20 -132° | 0.0 |
| 2 | C1-C2-C6-O7 -8°; C2-C6-O7-C8 -81°; C6-O7-C8-C9 8°; C8-C9-N10-H20 -8° | 0.8 |
| 3 | C1-C2-C6-O7 -6°; C2-C6-O7-C8 -81°; C6-O7-C8-C9 -153°; C8-C9-N10-H20 12° | 4.0 |
| 4 | C1-C2-C6-O7 118°; C2-C6-O7-C8 177°; C6-O7-C8-C9 0°; C8-C9-N10-H20 -8° | 4.9 |

C=C(C#CC)CO/C=C\N

| conformer | shape | ΔE (kJ/mol) |
| --- | --- | --- |
| 1 | C1-C2-C6-O7 2°; C2-C6-O7-C8 78°; C6-O7-C8-C9 -149°; C8-C9-N10-H20 -149° | 0.0 |
| 2 | C1-C2-C6-O7 -3°; C2-C6-O7-C8 -79°; C6-O7-C8-C9 161°; C8-C9-N10-H20 -145° | 1.5 |
| 3 | C1-C2-C6-O7 -135°; C2-C6-O7-C8 62°; C6-O7-C8-C9 -140°; C8-C9-N10-H20 -140° | 4.2 |
| 4 | C1-C2-C6-O7 -2°; C2-C6-O7-C8 174°; C6-O7-C8-C9 146°; C8-C9-N10-H20 145° | 4.4 |
| 5 | C1-C2-C6-O7 125°; C2-C6-O7-C8 -66°; C6-O7-C8-C9 -161°; C8-C9-N10-H20 17° | 5.9 |

C=C(C#CC)CO/C=C/OC

| conformer | shape | ΔE (kJ/mol) |
| --- | --- | --- |
| 1 | C1-C2-C6-O7 0°; C2-C6-O7-C8 -180°; C6-O7-C8-C9 0°; C8-C9-O10-C11 0° | 0.0 |
| 2 | C1-C2-C6-O7 -7°; C2-C6-O7-C8 -82°; C6-O7-C8-C9 11°; C8-C9-O10-C11 0° | 1.7 |
| 3 | C1-C2-C6-O7 6°; C2-C6-O7-C8 81°; C6-O7-C8-C9 145°; C8-C9-O10-C11 2° | 1.9 |
| 4 | C1-C2-C6-O7 1°; C2-C6-O7-C8 -172°; C6-O7-C8-C9 -133°; C8-C9-O10-C11 -3° | 2.4 |
| 5 | C1-C2-C6-O7 117°; C2-C6-O7-C8 178°; C6-O7-C8-C9 1°; C8-C9-O10-C11 -1° | 4.7 |

C=C(C#CC)CO/C=C\OC

| conformer | shape | ΔE (kJ/mol) |
| --- | --- | --- |
| 1 | C1-C2-C6-O7 -12°; C2-C6-O7-C8 -73°; C6-O7-C8-C9 -3°; C8-C9-O10-C11 135° | 0.0 |
| 2 | C1-C2-C6-O7 -12°; C2-C6-O7-C8 -73°; C6-O7-C8-C9 -2°; C8-C9-O10-C11 135° | 0.0 |
| 3 | C1-C2-C6-O7 -121°; C2-C6-O7-C8 68°; C6-O7-C8-C9 -149°; C8-C9-O10-C11 11° | 2.5 |
| 4 | C1-C2-C6-O7 1°; C2-C6-O7-C8 -175°; C6-O7-C8-C9 -146°; C8-C9-O10-C11 13° | 3.8 |
| 5 | C1-C2-C6-O7 1°; C2-C6-O7-C8 -172°; C6-O7-C8-C9 -15°; C8-C9-O10-C11 145° | 4.7 |

C=C(C#CC)CO/C=C\c1ccncc1

| conformer | shape | ΔE (kJ/mol) |
| --- | --- | --- |
| 1 | C1-C2-C6-O7 -4°; C2-C6-O7-C8 -81°; C6-O7-C8-C9 168°; C8-C9-C10-C11 3° | 0.0 |
| 2 | C1-C2-C6-O7 -134°; C2-C6-O7-C8 67°; C6-O7-C8-C9 -151°; C8-C9-C10-C11 176° | 1.0 |
| 3 | C1-C2-C6-O7 -5°; C2-C6-O7-C8 168°; C6-O7-C8-C9 175°; C8-C9-C10-C11 174° | 4.3 |

C=C(C#N)CO/C=C\B(O)O

| conformer | shape | ΔE (kJ/mol) |
| --- | --- | --- |
| 1 | C1-C2-C5-O6 -122°; C2-C5-O6-C7 73°; C5-O6-C7-C8 -165°; C7-C8-B9-O10 -179°; C8-B9-O10-H18 -179° | 0.0 |
| 2 | C1-C2-C5-O6 118°; C2-C5-O6-C7 -72°; C5-O6-C7-C8 171°; C7-C8-B9-O10 -1°; C8-B9-O10-H18 -1° | 11.5 |
| 3 | C1-C2-C5-O6 121°; C2-C5-O6-C7 -74°; C5-O6-C7-C8 172°; C7-C8-B9-O10 3°; C8-B9-O10-H18 -179° | 20.4 |

19
C=C(C#N)CO/C=C\B(O)O conformer 1, 0.0 kJ/mol
C -2.61 -0.24 -1.66
C -1.27 -0.32 -1.66
C -0.48 0.66 -2.36
N 0.18 1.42 -2.92
C -0.50 -1.41 -0.96
O 0.40 -0.88 -0.01
C -0.19 -0.38 1.13
C 0.48 0.41 1.98
B 1.94 0.91 1.78
O 2.48 1.69 2.75
O 2.69 0.61 0.68
H -3.13 0.54 -2.18
H -3.19 -0.98 -1.13
H 0.11 -1.96 -1.67
H -1.20 -2.09 -0.48
H -1.21 -0.70 1.27
H -0.08 0.71 2.86
H 3.38 1.95 2.53
H 2.21 0.07 0.06

19
C=C(C#N)CO/C=C\B(O)O conformer 2, 11.5 kJ/mol
C -2.61 -1.47 0.67
C -1.35 -1.66 0.29
C -0.42 -2.35 1.14
N 0.35 -2.91 1.81
C -0.81 -1.18 -1.03
O 0.25 -0.25 -0.86
C -0.15 0.99 -0.41
C 0.73 1.91 -0.03
B 2.29 1.72 0.01
O 2.90 0.56 -0.33
O 3.12 2.74 0.40
H -2.97 -1.83 1.63
H -3.31 -0.95 0.03
H -0.37 -2.01 -1.59
H -1.62 -0.74 -1.61
H -1.22 1.15 -0.43
H 0.28 2.85 0.27
H 2.25 -0.11 -0.58
H 2.65 3.54 0.63

19
C=C(C#N)CO/C=C\B(O)O conformer 3, 20.4 kJ/mol
C 2.50 1.97 -0.23
C 1.39 1.56 -0.85
C 0.29 2.46 -1.05
N -0.60 3.19 -1.22
C 1.21 0.16 -1.39
O 0.09 -0.49 -0.80
C 0.27 -0.88 0.48
C -0.72 -1.36 1.24
B -2.21 -1.52 0.85
O -2.65 -1.19 -0.39
O -3.14 -1.98 1.75
H 2.60 2.98 0.13
H 3.32 1.28 -0.08
H 1.00 0.18 -2.45
H 2.12 -0.41 -1.21
H 1.29 -0.79 0.85
H -0.39 -1.66 2.24
H -3.60 -1.33 -0.47
H -2.77 -2.18 2.61